**Computed conformers of CCN(C=O)C[S@@](C)=O (isolated molecules, atoms numbered as in the SMILES, hydrogens last, ±0.4 kJ/mol)**

| conformer | shape | relative energy (kJ/mol) |
| --- | --- | --- |
| 1 | C1-C2-N3-C4 97°; C2-N3-C4-O5 -178°; C2-N3-C6-S7 -82°; N3-C6-S7-C8 -57° | 0.00 |
| 2 | C1-C2-N3-C4 -84°; C2-N3-C4-O5 179°; C2-N3-C6-S7 -83°; N3-C6-S7-C8 -51° | 1.87 |
| 3 | C1-C2-N3-C4 -103°; C2-N3-C4-O5 180°; C2-N3-C6-S7 84°; N3-C6-S7-C8 179° | 5.74 |